## Calculated proton affinities of C=CCN=CCF (gas phase, 298.15 K, ±1.8 kJ/mol)

| ion formed | atom | proton affinity (kJ/mol) |
| --- | --- | --- |
| C=CC[NH+]=CCF | N | 924 |